**Calculated conformers (isolated molecules, atoms numbered as in the SMILES, hydrogens last, ±0.1 kcal/mol)**

CC(=O)[C@@H]1CC[C@@H](CN)C1:

| conformer | shape | ΔE (kcal/mol) |
| --- | --- | --- |
| 1 | C1-C2-C4-C5 -159°; C6-C7-C8-N9 180°; C7-C8-N9-H22 65° | 0.00 |
| 2 | C1-C2-C4-C5 -73°; C6-C7-C8-N9 180°; C7-C8-N9-H22 -58° | 0.10 |
| 3 | C1-C2-C4-C5 -73°; C6-C7-C8-N9 -64°; C7-C8-N9-H22 177° | 0.11 |
| 4 | C1-C2-C4-C5 -74°; C6-C7-C8-N9 -65°; C7-C8-N9-H22 58° | 0.21 |
| 5 | C1-C2-C4-C5 -70°; C6-C7-C8-N9 -177°; C7-C8-N9-H22 179° | 0.44 |

CC(=O)[C@@H]1CC[C@H](CN)C1:

| conformer | shape | ΔE (kcal/mol) |
| --- | --- | --- |
| 1 | C1-C2-C4-C5 -86°; C6-C7-C8-N9 64°; C7-C8-N9-H22 176° | 0.00 |
| 2 | C1-C2-C4-C5 -52°; C6-C7-C8-N9 -54°; C7-C8-N9-H22 -59°; hydrogen bond N9-H···O3 2.25 Å | 0.13 |
| 3 | C1-C2-C4-C5 -170°; C6-C7-C8-N9 -179°; C7-C8-N9-H22 176° | 0.15 |
| 4 | C1-C2-C4-C5 -169°; C6-C7-C8-N9 64°; C7-C8-N9-H22 -58° | 0.35 |
| 5 | C1-C2-C4-C5 -170°; C6-C7-C8-N9 -60°; C7-C8-N9-H22 73° | 0.45 |

C=C[C@@H](Cl)S/C=C\c1ccc(C(F)(F)F)cc1:

| conformer | shape | ΔE (kcal/mol) |
| --- | --- | --- |
| 1 | C1-C2-C3-Cl4 -3°; C2-C3-S5-C6 -59°; C3-S5-C6-C7 166°; C6-C7-C8-C9 -156°; C10-C11-C12-F13 174° | 0.00 |
| 2 | C1-C2-C3-Cl4 -5°; C2-C3-S5-C6 -60°; C3-S5-C6-C7 163°; C6-C7-C8-C9 24°; C10-C11-C12-F13 157° | 0.01 |
| 3 | C1-C2-C3-Cl4 120°; C2-C3-S5-C6 176°; C3-S5-C6-C7 -161°; C6-C7-C8-C9 155°; C10-C11-C12-F13 63° | 0.21 |
| 4 | C1-C2-C3-Cl4 120°; C2-C3-S5-C6 176°; C3-S5-C6-C7 -160°; C6-C7-C8-C9 152°; C10-C11-C12-F13 9° | 0.24 |
| 5 | C1-C2-C3-Cl4 116°; C2-C3-S5-C6 -62°; C3-S5-C6-C7 154°; C6-C7-C8-C9 28°; C10-C11-C12-F13 59° | 0.62 |

NC[C@@H]1CCN(C(N)=O)C1:

| conformer | shape | ΔE (kcal/mol) |
| --- | --- | --- |
| 1 | H11-N1-C2-C3 -176°; N1-C2-C3-C4 177°; C5-N6-C7-N8 175°; N6-C7-N8-H20 166° | 0.00 |
| 2 | H11-N1-C2-C3 175°; N1-C2-C3-C4 -63°; C5-N6-C7-N8 8°; N6-C7-N8-H20 31° | 0.44 |
| 3 | H11-N1-C2-C3 176°; N1-C2-C3-C4 -178°; C5-N6-C7-N8 9°; N6-C7-N8-H20 166° | 0.47 |
| 4 | H11-N1-C2-C3 -60°; N1-C2-C3-C4 179°; C5-N6-C7-N8 8°; N6-C7-N8-H20 166° | 0.70 |
| 5 | H11-N1-C2-C3 173°; N1-C2-C3-C4 -178°; C5-N6-C7-N8 176°; N6-C7-N8-H20 31° | 0.72 |

C#Cc1nccc(C(=O)OC)n1:

| conformer | shape | ΔE (kcal/mol) |
| --- | --- | --- |
| 1 | C6-C7-C8-O9 1°; C7-C8-O10-C11 180° | 0.00 |
| 2 | C6-C7-C8-O9 180°; C7-C8-O10-C11 180° | 1.40 |
| 3 | C6-C7-C8-O9 35°; C7-C8-O10-C11 13° | 7.32 |

CO/C(C)=N\CC#N:

| conformer | shape | ΔE (kcal/mol) |
| --- | --- | --- |
| 1 | C1-O2-C3-C4 7°; C3-N5-C6-C7 69° | 0.00 |
| 2 | C1-O2-C3-C4 0°; C3-N5-C6-C7 -180° | 0.51 |